Geometry, calculated (gas phase, Å, at the energy minimum):

38
C12H23NOS
C -0.5633 -0.3337 1.9560
C 0.2023 0.2985 -0.3926
H -0.8202 -1.5675 -0.4044
H 1.9500 -3.1141 -2.5457
H 0.2239 -0.4207 -4.2089
C -1.2785 3.0763 2.4047
H 1.4235 -0.2249 1.2546
H -2.7707 2.0565 3.5884
H 1.2756 -2.5067 0.2254
H -0.8203 3.6851 3.1898
C -0.1965 -2.7473 -2.6420
H -0.1612 -3.0086 -3.6997
C -1.8383 1.8237 3.0751
C -0.3261 -1.2409 -2.4150
H -0.2259 -0.3844 2.9930
H -0.7263 -1.3606 1.6302
O 1.2645 0.9825 -1.0379
C 0.0330 -1.1243 -0.9255
N 0.5814 -0.4478 -3.2632
C 0.5024 0.3514 1.1067
C 0.8151 1.7849 1.5688
H -1.0584 -3.2526 -2.2028
H 1.0246 -4.1354 -1.4750
H -0.8002 2.5720 0.3758
H -1.1485 1.4422 3.8291
C -0.2652 2.8366 1.2862
H -0.7441 0.8202 -0.5801
H 1.4885 -0.8988 -3.3158
H 1.7285 2.0840 1.0596
H -2.1049 3.6635 2.0000
C 1.0874 -3.1271 -1.8788
H 0.2222 3.7897 1.0750
H 1.1158 0.8514 -1.9880
H 2.1629 -1.4888 -0.8918
S -2.2043 0.4335 1.9764
H -1.3356 -0.8728 -2.5999
H 1.0448 1.7641 2.6391
C 1.2421 -2.0591 -0.7669

Structure: N[C@H]1CCC[C@H]1[C@H](O)[C@H]1CCCCSC1